Proton affinities (computed, isolated molecules, 298.15 K, ±0.6 kcal/mol)

Cc1cc2ccc(N(C)C)cc2o1

ion formed,atom,proton affinity (kcal/mol)
Cc1cc2ccc([NH+](C)C)cc2o1,N,229.1

Cc1cc2ccc(O)cc2o1

ion formed,atom,proton affinity (kcal/mol)
Cc1cc2ccc([OH2+])cc2o1,O,182.3

Cc1cc2ccc(S(C)(=O)=O)cc2o1

ion formed,atom,proton affinity (kcal/mol)
Cc1cc2ccc(S(C)(=O)=[OH+])cc2o1,O,202.5

Cc1ccc2cc(C(=O)O)oc2c1

ion formed,atom,proton affinity (kcal/mol)
Cc1ccc2cc(C(O)=[OH+])oc2c1,O,204.6